Calculated positions (Å) and forces (kJ/mol/Å, ±0.9), a distorted molecule. Atoms in the order of the SMILES, hydrogens last

# COCN(C)/C=C/CC#N

Energy above the relaxed shape: 568.2 kJ/mol

22
positions, forces
C -1.077 2.301 -0.227 -205.8 -147.6 544.1
O -0.371 2.112 1.238 -443.4 302.4 -376.6
C 0.787 1.308 1.201 -338.9 516.5 760.5
N 0.410 0.075 1.225 76.1 -718.7 -533.0
C -0.424 -0.642 2.173 57.9 498.3 -367.5
C 0.412 -0.487 -0.159 573.0 734.5 201.6
C 0.074 -1.648 -0.476 90.0 -174.4 -735.0
C 0.159 -2.147 -1.984 83.8 -312.9 78.3
C 0.999 -1.298 -2.899 -149.6 -109.1 157.8
N 1.737 -0.667 -3.515 39.2 46.0 -50.4
H -1.942 3.009 0.028 150.6 -107.3 -83.5
H -1.367 1.288 -0.523 -50.1 33.4 7.1
H -0.328 2.577 -0.833 228.5 172.4 -216.5
H 1.325 1.793 0.522 332.5 41.8 -286.5
H 0.855 1.782 2.289 226.1 -167.0 -119.5
H -0.277 -0.164 3.011 26.4 207.5 456.6
H -1.384 -0.608 1.855 -311.3 19.2 -62.0
H -0.112 -1.536 2.194 224.5 -653.6 44.5
H 1.211 0.174 -0.879 -250.9 -167.0 184.3
H -0.551 -2.025 0.138 -394.8 -371.8 356.5
H 0.822 -3.206 -1.901 -174.8 251.0 -43.6
H -0.878 -2.491 -2.438 211.3 106.2 82.8